# Reaction enthalpies from bond strengths (computed, isolated molecules, 298.15 K, bond dissociation enthalpies in kJ/mol, ±2 kJ/mol)

N#Cc1cccc(C(N)=O)c1 + O → NO + N#Cc1cccc(C=O)c1: ΔH 261 kJ/mol
  broken: N-C in N#Cc1cccc(C(N)=O)c1 414, O-H in O 496
  formed: N-O in NO 266, C-H in N#Cc1cccc(C=O)c1 383

N#Cc1cccc(C2CC2)c1 + CCl → Cc1ccc(C2CC2)cc1C#N + Cl: ΔH -45 kJ/mol
  broken: C-H in N#Cc1cccc(C2CC2)c1 481, C-Cl in CCl 350
  formed: C-C in Cc1ccc(C2CC2)cc1C#N 445, H-Cl in Cl 431